## Tautomers, calculated (isolated molecules, 298.15 K, ±0.6 kcal/mol)

{"tautomer_a": "CC1(CN=O)CCC1S", "tautomer_b": "CC1(C=NO)CCC1S", "delta_h_a_to_b_kcal_per_mol": -15.9, "delta_g_a_to_b_kcal_per_mol": -15.7, "b_at_equilibrium": ">99"}
{"tautomer_a": "C=C(O)C1=C(O)CCC(C(=N)O)C1", "tautomer_b": "CC(=O)C1CC(C(N)=O)CCC1=O", "delta_h_a_to_b_kcal_per_mol": -26.9, "delta_g_a_to_b_kcal_per_mol": -28.4, "b_at_equilibrium": ">99"}
{"tautomer_a": "CC(=O)C1=C(O)CCC(C(N)=O)C1", "tautomer_b": "CC(=O)C1CC(C(N)=O)CCC1=O", "delta_h_a_to_b_kcal_per_mol": 2.9, "delta_g_a_to_b_kcal_per_mol": 2.2, "b_at_equilibrium": 2}
{"tautomer_a": "C=C(O)C1CC(C(N)=O)CC=C1O", "tautomer_b": "CC(=O)C1CC(C(N)=O)CCC1=O", "delta_h_a_to_b_kcal_per_mol": -21.4, "delta_g_a_to_b_kcal_per_mol": -22.5, "b_at_equilibrium": ">99"}
{"tautomer_a": "CC(=O)C1CC(C(=N)O)CC=C1O", "tautomer_b": "CC(=O)C1CC(C(N)=O)CCC1=O", "delta_h_a_to_b_kcal_per_mol": -21.4, "delta_g_a_to_b_kcal_per_mol": -22.3, "b_at_equilibrium": ">99"}
{"tautomer_a": "CS(=O)(=O)c1ccc(=N)[nH]c1", "tautomer_b": "CS(=O)(=O)c1ccc(N)nc1", "delta_h_a_to_b_kcal_per_mol": -12.7, "delta_g_a_to_b_kcal_per_mol": -12.8, "b_at_equilibrium": ">99"}
{"tautomer_a": "C=CC(Br)N=CCC1CCC1", "tautomer_b": "C=CC(Br)NC=CC1CCC1", "delta_h_a_to_b_kcal_per_mol": -0.1, "delta_g_a_to_b_kcal_per_mol": 0.0, "b_at_equilibrium": 51}
{"tautomer_a": "CC(C)(C)C(O)=C(O)OCCN", "tautomer_b": "CC(C)(C)C(O)C(=O)OCCN", "delta_h_a_to_b_kcal_per_mol": -27.5, "delta_g_a_to_b_kcal_per_mol": -27.5, "b_at_equilibrium": ">99"}
{"tautomer_a": "CC(C)(C)C(=O)C(O)OCCN", "tautomer_b": "CC(C)(C)C(O)C(=O)OCCN", "delta_h_a_to_b_kcal_per_mol": -15.6, "delta_g_a_to_b_kcal_per_mol": -15.0, "b_at_equilibrium": ">99"}
{"tautomer_a": "C=C(O)c1cccc(N=C(O)CF)c1", "tautomer_b": "CC(=O)c1cccc(NC(=O)CF)c1", "delta_h_a_to_b_kcal_per_mol": -27.4, "delta_g_a_to_b_kcal_per_mol": -27.5, "b_at_equilibrium": ">99"}
{"tautomer_a": "CC(=O)c1cccc(N=C(O)CF)c1", "tautomer_b": "CC(=O)c1cccc(NC(=O)CF)c1", "delta_h_a_to_b_kcal_per_mol": -15.3, "delta_g_a_to_b_kcal_per_mol": -14.9, "b_at_equilibrium": ">99"}
{"tautomer_a": "CC(=O)c1cccc(NC(O)=CF)c1", "tautomer_b": "CC(=O)c1cccc(NC(=O)CF)c1", "delta_h_a_to_b_kcal_per_mol": -27.8, "delta_g_a_to_b_kcal_per_mol": -27.7, "b_at_equilibrium": ">99"}
{"tautomer_a": "C=C(O)c1cccc(NC(=O)CF)c1", "tautomer_b": "CC(=O)c1cccc(NC(=O)CF)c1", "delta_h_a_to_b_kcal_per_mol": -12.3, "delta_g_a_to_b_kcal_per_mol": -12.7, "b_at_equilibrium": ">99"}
{"tautomer_a": "CC(O)=NC1CCC(C)C1", "tautomer_b": "CC(=O)NC1CCC(C)C1", "delta_h_a_to_b_kcal_per_mol": -12.6, "delta_g_a_to_b_kcal_per_mol": -13.4, "b_at_equilibrium": ">99"}
{"tautomer_a": "C=C(O)NC1CCC(C)C1", "tautomer_b": "CC(=O)NC1CCC(C)C1", "delta_h_a_to_b_kcal_per_mol": -24.6, "delta_g_a_to_b_kcal_per_mol": -25.8, "b_at_equilibrium": ">99"}
{"tautomer_a": "Cc1cc(Cc2ccccc2)cc(C(=N)O)c1", "tautomer_b": "Cc1cc(Cc2ccccc2)cc(C(N)=O)c1", "delta_h_a_to_b_kcal_per_mol": -11.6, "delta_g_a_to_b_kcal_per_mol": -11.8, "b_at_equilibrium": ">99"}